**Calculated bond dissociation enthalpies (isolated molecules, 298.15 K, from a machine-learned potential, ±0.5 kcal/mol)**

C#CCC=Cc1cccc(CO)c1:

bond  radicals formed                bond dissociation enthalpy (kcal/mol)
C-C   [C]#C + [CH2]C=Cc1cccc(CO)c1   105.7
C-C   C#C[CH2] + [CH]=Cc1cccc(CO)c1  90.7
C-C   [CH]=CCC#C + OCc1c[c]ccc1      117.4
C-C   C#CCC=Cc1c[c]ccc1 + [CH2]O     99.1
C-O   C#CCC=Cc1cccc([CH2])c1 + [OH]  81.9
C-H   [C]#CCC=Cc1cccc(CO)c1 + [H]    133.4
C-H   C#C[CH]C=Cc1cccc(CO)c1 + [H]   75.2
C-H   C#CC[C]=Cc1cccc(CO)c1 + [H]    109.4
C-H   C#CCC=[C]c1cccc(CO)c1 + [H]    104.7
C-H   C#CCC=Cc1[c]ccc(CO)c1 + [H]    113.2
C-H   C#CCC=Cc1c[c]cc(CO)c1 + [H]    112.7
C-H   C#CCC=Cc1cc[c]c(CO)c1 + [H]    113.0
C-H   C#CCC=Cc1cccc([CH]O)c1 + [H]   83.8
O-H   C#CCC=Cc1cccc(C[O])c1 + [H]    104.9
C-H   C#CCC=Cc1[c]c(CO)ccc1 + [H]    112.0

CCc1cccc(NC(=O)CC(=O)OC)c1:

bond  radicals formed                        bond dissociation enthalpy (kcal/mol)
C-C   [CH3] + [CH2]c1cccc(NC(=O)CC(=O)OC)c1  77.7
C-C   [CH2]C + COC(=O)CC(=O)Nc1c[c]ccc1      102.2
C-N   CCc1c[c]ccc1 + COC(=O)CC([NH])=O       113.1
C-N   CCc1cccc([NH])c1 + COC(=O)C[C]=O       87.1
C-C   CCc1cccc(N[C]=O)c1 + [CH2]C(=O)OC      84.5
C-C   [CH2]C(=O)Nc1cccc(CC)c1 + CO[C]=O      90.7
C-O   CCc1cccc(NC(=O)C[C]=O)c1 + C[O]        102.0
C-O   CCc1cccc(NC(=O)CC([O])=O)c1 + [CH3]    90.4
C-H   [CH2]Cc1cccc(NC(=O)CC(=O)OC)c1 + [H]   101.8
C-H   C[CH]c1cccc(NC(=O)CC(=O)OC)c1 + [H]    87.3
C-H   CCc1[c]ccc(NC(=O)CC(=O)OC)c1 + [H]     113.2
C-H   CCc1c[c]cc(NC(=O)CC(=O)OC)c1 + [H]     112.5
C-H   CCc1cc[c]c(NC(=O)CC(=O)OC)c1 + [H]     113.7
N-H   CCc1cccc([N]C(=O)CC(=O)OC)c1 + [H]     99.1
C-H   CCc1cccc(NC(=O)[CH]C(=O)OC)c1 + [H]    92.1
C-H   [CH2]OC(=O)CC(=O)Nc1cccc(CC)c1 + [H]   100.1
C-H   CCc1[c]c(NC(=O)CC(=O)OC)ccc1 + [H]     113.1

CN=C(CSC)OC:

bond  radicals formed        bond dissociation enthalpy (kcal/mol)
C-N   [CH3] + COC(=[N])CSC   78.8
C-C   CN=[C]OC + [CH2]SC     85.3
C-S   [CH2]C(=NC)OC + C[S]   65.6
C-S   CN=C(C[S])OC + [CH3]   74.7
C-O   CN=[C]CSC + C[O]       95.3
C-O   CN=C([O])CSC + [CH3]   70.4
C-H   [CH2]N=C(CSC)OC + [H]  89.1
C-H   CN=C([CH]SC)OC + [H]   88.3
C-H   [CH2]SCC(=NC)OC + [H]  94.3
C-H   [CH2]OC(CSC)=NC + [H]  98.8

Nc1cnn[nH]1:

bond  radicals formed       bond dissociation enthalpy (kcal/mol)
C-N   [NH2] + [c]1cnn[nH]1  109.7
N-H   [NH]c1cnn[nH]1 + [H]  85.6
C-H   Nc1[c]nn[nH]1 + [H]   119.8
N-H   NC1=CN=N[N]1 + [H]    88.8

Cc1ccc(ON=O)cc1:

bond  radicals formed            bond dissociation enthalpy (kcal/mol)
C-C   [CH3] + O=NOc1cc[c]cc1     103.8
C-O   Cc1cc[c]cc1 + [O]N=O       73.2
N-O   Cc1ccc([O])cc1 + [N]=O     18.5
C-H   [CH2]c1ccc(ON=O)cc1 + [H]  89.4
C-H   Cc1[c]cc(ON=O)cc1 + [H]    112.7
C-H   Cc1c[c]c(ON=O)cc1 + [H]    114.7

c1ncc2nn[nH]c2n1:

bond  radicals formed           bond dissociation enthalpy (kcal/mol)
C-H   [c]1ncc2nn[nH]c2n1 + [H]  110.0
C-H   [c]1ncnc2[nH]nnc12 + [H]  107.5
N-H   c1ncc2c(n1)[N]N=N2 + [H]  110.5